**Isomers, calculated (gas phase, 298.15 K)**

C5H9BO4 (±0.2 kcal/mol):

| isomer | ΔH relative to the lowest isomer listed (kcal/mol) |
| --- | --- |
| COC(=O)/C=C(/C)B(O)O | 0.0 |
| COC(=O)/C=C(\C)B(O)O | 5.4 |

C10H17F2N (±0.6 kcal/mol):

| isomer | ΔH relative to the lowest isomer listed (kcal/mol) |
| --- | --- |
| FC(F)[C@]12CCCC[C@H]1CNCC2 | 0.0 |
| C=C[C@H](C[C@@H](C=C)N(C)C)C(F)F | 44.3 |

C8H12N2 (±0.2 kcal/mol):

| isomer | ΔH relative to the lowest isomer listed (kcal/mol) |
| --- | --- |
| C=CC/C(CCC#N)=N\C | 0.0 |
| C=CC/C(CCC#N)=N/C | 2.8 |